Reaction energies, computed (isolated molecules, 298.15 K, machine-learned potential, ±0.6 kcal/mol):

reaction: type; heat of reaction (kcal/mol); Gibbs energy of reaction (kcal/mol)
- CN(C)C(=O)CC1CC1 + [H][H] = CC(C)CC(=O)N(C)C: opening of the three-membered ring with hydrogen; -38.6; -30.6
- CN(C)C(=O)CC1CC1 + O = CNC + O=C(O)CC1CC1: hydrolysis of the C(=O)-N bond; 5.1; 4.2
- CN(C)C(=O)CC1CO1 + O = CN(C)C(=O)CC(O)CO: opening of the epoxide with water; -26.8; -16.0
- CN(C)C(=O)CC1CO1 + ClCl = CN(C)C(=O)CC1OC1Cl + Cl: chlorination of a saturated carbon; -31.0; -30.5
- CN(C)C(=O)CCC#N + O = CNC + N#CCCC(=O)O: hydrolysis of the C(=O)-N bond; 7.1; 6.3
- CN(C)C(=O)CCC#N + C = C#N + CCCC(=O)N(C)C: exchange of groups with methane; 10.7; 10.7
- CN(C)C(=O)CCCl + ClCl = CN(C)C(=O)C(Cl)CCl + Cl: chlorination of a saturated carbon; -26.6; -25.4
- CN(C)C(=O)CCCl = C=CC(=O)N(C)C + Cl: loss of hydrogen chloride; 16.0; 5.5
- CN(C)C(=O)CCO = C=CC(=O)N(C)C + O: loss of water; 12.8; 1.0
- CN(C)C(=O)CCO + O = CNC + O=C(O)CCO: hydrolysis of the C(=O)-N bond; 7.0; 6.1
- CN(C)C(=O)CCl + O = CNC + O=C(O)CCl: hydrolysis of the C(=O)-N bond; 7.8; 7.0
- CN(C)C(=O)CCl + C = CC(=O)N(C)C + CCl: exchange of groups with methane; 0.7; -0.7
- CN(C)C(=O)CN + O = CNC + NCC(=O)O: hydrolysis of the C(=O)-N bond; 5.8; 5.4
- CN(C)C(=O)CN + ClCl = CN(C)C(=O)C(N)Cl + Cl: chlorination of a saturated carbon; -33.4; -31.7
- CN(C)C(=O)COc1ccccc1 + O = CNC + O=C(O)COc1ccccc1: hydrolysis of the C(=O)-N bond; 8.6; 7.2
- CN(C)C(=O)COc1ccccc1 + ClCl = CN(C)C(=O)COc1cccc(Cl)c1 + Cl: chlorination of the aromatic ring; -29.4; -28.9
- CN(C)C(=O)C[Si](C)(C)C + C = CC[Si](C)(C)C + CN(C)C=O: exchange of groups with methane; 9.2; 6.6
- CN(C)C(=O)C[Si](C)(C)C + ClCl = CN(C)C(=O)C(Cl)[Si](C)(C)C + Cl: chlorination of a saturated carbon; -25.8; -25.3
- CN(C)C(=O)Cc1ccc(C#N)cc1 + O = CN(C)C(=O)Cc1ccc(C(N)=O)cc1: addition of water to the C≡N bond; -17.7; -6.1
- CN(C)C(=O)Cc1ccc(C#N)cc1 + O[N+](=O)[O-] = CN(C)C(=O)Cc1ccc(C#N)cc1[N+](=O)[O-] + O: nitration of the aromatic ring with nitric acid; -27.1; -24.9
- CN(C)C(=O)Cc1ccc(C(F)(F)F)cc1 + O[N+](=O)[O-] = CN(C)C(=O)Cc1ccc(C(F)(F)F)cc1[N+](=O)[O-] + O: nitration of the aromatic ring with nitric acid; -27.7; -25.5
- CN(C)C(=O)Cc1ccc(C(F)(F)F)cc1 + ClCl = CN(CCl)C(=O)Cc1ccc(C(F)(F)F)cc1 + Cl: chlorination of a saturated carbon; -31.2; -30.0
- CN(C)C(=O)Cc1ccco1 + C = CC(=O)N(C)C + Cc1ccco1: exchange of groups with methane; 1.1; -1.7
- CN(C)C(=O)Cc1ccco1 + O[N+](=O)[O-] = CN(C)C(=O)Cc1occc1[N+](=O)[O-] + O: nitration of the aromatic ring with nitric acid; -28.7; -27.2